## Geometry and vibrations, calculated (gas phase, Å, at the energy minimum)

### CN(C)[C@H]1CS[C@H]2CCC[C@@H]3CCCCC[C@]32C1, C16H29NS

Vibrational wavenumbers, cm⁻¹: 52, 84, 106, 115, 141, 162, 196, 203, 216, 222, 244, 256, 264, 276, 304, 314, 328, 349, 365, 372, 403, 418, 430, 466, 504, 510, 533, 546, 563, 587, 719, 759, 779, 779, 801, 818, 830, 858, 882, 892, 904, 921, 930, 942, 970, 993, 998, 1037, 1053, 1058, 1070, 1078, 1083, 1096, 1105, 1119, 1123, 1128, 1135, 1143, 1164, 1186, 1188, 1192, 1204, 1230, 1244, 1248, 1262, 1268, 1276, 1289, 1298, 1307, 1309, 1324, 1334, 1344, 1357, 1369, 1373, 1376, 1382, 1385, 1386, 1394, 1396, 1402, 1410, 1422, 1444, 1471, 1476, 1482, 1489, 1490, 1492, 1497, 1502, 1503, 1505, 1507, 1513, 1516, 1517, 1525, 2945, 2955, 2999, 3013, 3019, 3019, 3022, 3026, 3032, 3035, 3039, 3041, 3049, 3052, 3052, 3056, 3059, 3066, 3066, 3069, 3074, 3077, 3080, 3098, 3101, 3105, 3116, 3119, 3126
Zero-point energy: 1138 kJ/mol
Entropy at 298.15 K (vibrations below 60 cm^-1 counted as 60): 543.3 J/(mol K)
Rotational constants (GHz): 0.482, 0.335, 0.261

47
CN(C)[C@H]1CS[C@H]2CCC[C@@H]3CCCCC[C@]32C1 C16H29NS
C 2.1402 2.0058 2.2708
N 0.9693 2.5576 1.6106
C 1.1029 3.9970 1.4843
C 0.6404 1.9144 0.3349
C 1.8308 1.7660 -0.6168
S 1.2794 1.3104 -2.2864
C -0.2776 0.4820 -1.8527
C -0.8298 -0.2782 -3.0472
C -2.3178 -0.5751 -2.7875
C -2.6224 -0.6497 -1.2857
C -1.4617 -1.2821 -0.5192
C -1.9322 -1.7094 0.8721
C -0.8920 -2.3510 1.7983
C 0.2265 -3.1118 1.0892
C 1.3419 -2.2130 0.5562
C 1.0341 -1.3485 -0.6674
C -0.1740 -0.3950 -0.5794
C -0.0804 0.5844 0.6106
H 3.0818 2.2636 1.7646
H 2.0723 0.9210 2.3290
H 2.1902 2.3948 3.2869
H 1.9515 4.3045 0.8543
H 1.2518 4.4293 2.4733
H 0.1908 4.4154 1.0619
H -0.0654 2.5899 -0.1536
H 2.3588 2.7140 -0.7186
H 2.5369 1.0246 -0.2435
H -0.9893 1.2814 -1.6353
H -0.7111 0.3075 -3.9595
H -0.2630 -1.1989 -3.1911
H -2.5891 -1.5198 -3.2608
H -2.9345 0.1966 -3.2503
H -3.5280 -1.2364 -1.1213
H -2.8295 0.3450 -0.8812
H -1.2129 -2.2009 -1.0618
H -2.3990 -0.8620 1.3805
H -2.7363 -2.4313 0.7051
H -0.4363 -1.5934 2.4388
H -1.4163 -3.0310 2.4721
H 0.6746 -3.8066 1.8026
H -0.1825 -3.7271 0.2824
H 1.6912 -1.5822 1.3796
H 2.1942 -2.8416 0.2877
H 0.8655 -2.0128 -1.5200
H 1.9374 -0.7921 -0.9127
H 0.4036 0.0990 1.4555
H -1.0849 0.8456 0.9503

### CN(C)[C@H]1CS[C@H]2CCC[C@@H]3CCCCC[C@@]32C1, C16H29NS

Vibrational wavenumbers, cm⁻¹: 41, 63, 81, 125, 135, 156, 184, 200, 223, 237, 253, 256, 264, 278, 285, 318, 355, 357, 375, 382, 396, 427, 433, 491, 494, 514, 517, 544, 578, 610, 720, 757, 768, 788, 812, 830, 849, 855, 871, 884, 889, 914, 941, 945, 959, 984, 994, 1012, 1034, 1052, 1058, 1072, 1086, 1087, 1107, 1112, 1120, 1125, 1135, 1140, 1148, 1178, 1187, 1195, 1206, 1217, 1239, 1252, 1258, 1270, 1278, 1286, 1297, 1307, 1310, 1314, 1323, 1336, 1358, 1366, 1368, 1373, 1378, 1380, 1384, 1387, 1392, 1405, 1407, 1414, 1445, 1471, 1472, 1484, 1490, 1490, 1493, 1498, 1502, 1503, 1505, 1511, 1512, 1520, 1524, 1525, 2946, 2955, 3021, 3025, 3027, 3028, 3028, 3033, 3036, 3039, 3040, 3044, 3047, 3051, 3054, 3060, 3063, 3067, 3070, 3075, 3077, 3081, 3086, 3090, 3091, 3101, 3105, 3118, 3128
Zero-point energy: 1138 kJ/mol
Entropy at 298.15 K (vibrations below 60 cm^-1 counted as 60): 546.5 J/(mol K)
Rotational constants (GHz): 0.539, 0.300, 0.256

47
CN(C)[C@H]1CS[C@H]2CCC[C@@H]3CCCCC[C@@]32C1 C16H29NS
C 1.6025 -3.1936 -1.6274
N 0.2424 -2.7159 -1.8100
C -0.6244 -3.8171 -2.1855
C -0.2968 -1.9427 -0.6849
C -0.1863 -2.6461 0.6691
S -1.0378 -1.7304 1.9724
C -0.1680 -0.1397 1.8135
C 1.2441 -0.2360 2.3887
C 1.9509 1.1114 2.3367
C 1.9888 1.6101 0.9008
C 0.5887 1.7501 0.2902
C -0.1316 2.9727 0.8809
C -1.3009 3.5557 0.0449
C -1.4897 2.9184 -1.3278
C -2.0088 1.4704 -1.2535
C -1.7133 0.7284 0.0500
C -0.2392 0.4336 0.3752
C 0.3548 -0.5630 -0.6390
H 2.2574 -2.3792 -1.3260
H 1.6850 -3.9997 -0.8841
H 1.9685 -3.5812 -2.5776
H -1.6276 -3.4438 -2.3856
H -0.2422 -4.2765 -3.0964
H -0.6926 -4.6045 -1.4198
H -1.3591 -1.8184 -0.9048
H -0.6644 -3.6257 0.6470
H 0.8583 -2.7918 0.9465
H -0.7484 0.5210 2.4652
H 1.1753 -0.6070 3.4114
H 1.8292 -0.9690 1.8272
H 1.4236 1.8273 2.9728
H 2.9628 1.0211 2.7345
H 2.4953 2.5756 0.8390
H 2.5848 0.9129 0.3068
H 0.7410 1.9439 -0.7737
H 0.6223 3.7526 1.0078
H -0.4856 2.7417 1.8880
H -2.2361 3.4630 0.6004
H -1.1382 4.6262 -0.0864
H -0.5531 2.9651 -1.8843
H -2.1998 3.5191 -1.8982
H -1.6406 0.8967 -2.1068
H -3.0960 1.4903 -1.3564
H -2.2697 -0.2072 0.0479
H -2.1331 1.3005 0.8819
H 1.4191 -0.6874 -0.4305
H 0.2883 -0.1320 -1.6400

### CN(C)[C@H]1CS[C@H]2CCN[C@H]12, C8H16N2S

Vibrational wavenumbers, cm⁻¹: 29, 88, 106, 146, 184, 237, 271, 278, 316, 342, 349, 406, 472, 509, 540, 543, 612, 748, 784, 833, 866, 879, 926, 935, 994, 998, 1025, 1047, 1064, 1071, 1115, 1120, 1134, 1157, 1176, 1178, 1202, 1216, 1245, 1262, 1262, 1296, 1305, 1314, 1329, 1341, 1372, 1381, 1422, 1428, 1444, 1474, 1493, 1497, 1502, 1505, 1512, 1519, 1532, 2920, 2941, 2963, 2967, 3037, 3042, 3061, 3070, 3081, 3088, 3093, 3126, 3129, 3134, 3138, 3569
Zero-point energy: 632 kJ/mol
Entropy at 298.15 K (vibrations below 60 cm^-1 counted as 60): 433.2 J/(mol K)
Rotational constants (GHz): 1.392, 0.815, 0.537

27
CN(C)[C@H]1CS[C@H]2CCN[C@H]12 C8H16N2S
C 1.1990 0.7151 2.7647
N 0.1247 0.5897 1.7902
C -0.3930 1.9141 1.4839
C 0.6045 -0.0917 0.5928
C 1.0453 -1.5320 0.9579
S 0.7160 -2.6503 -0.4651
C 0.2082 -1.2533 -1.4754
C -0.8494 -1.3447 -2.5546
C -1.2435 0.1457 -2.6767
N -0.8152 0.7953 -1.4036
C -0.4346 -0.2892 -0.5011
H 1.5535 -0.2660 3.0709
H 2.0540 1.2855 2.3690
H 0.8237 1.2290 3.6474
H -0.6291 2.4232 2.4165
H -1.3125 1.8384 0.9097
H 0.3230 2.5290 0.9199
H 1.4545 0.4575 0.1514
H 2.1007 -1.5810 1.2128
H 0.4577 -1.8780 1.8065
H 1.0964 -0.7695 -1.8897
H -0.4942 -1.7560 -3.4963
H -1.6861 -1.9482 -2.2012
H -2.3145 0.2594 -2.8493
H -0.7210 0.6156 -3.5095
H -1.5680 1.3516 -1.0288
H -1.3002 -0.7892 -0.0425

### CN(C)[C@H]1CS[C@@H]2CCN[C@H]21, C8H16N2S

Vibrational wavenumbers, cm⁻¹: 52, 87, 130, 143, 209, 274, 296, 319, 336, 349, 378, 386, 443, 483, 586, 655, 676, 732, 799, 806, 826, 892, 918, 939, 963, 995, 1010, 1043, 1062, 1077, 1094, 1119, 1126, 1133, 1183, 1196, 1206, 1222, 1236, 1272, 1278, 1281, 1304, 1328, 1338, 1353, 1360, 1377, 1400, 1444, 1469, 1476, 1492, 1501, 1503, 1510, 1517, 1519, 1528, 2942, 2946, 2979, 3012, 3056, 3062, 3071, 3077, 3081, 3083, 3109, 3125, 3129, 3129, 3147, 3485
Zero-point energy: 634 kJ/mol
Entropy at 298.15 K (vibrations below 60 cm^-1 counted as 60): 426.0 J/(mol K)
Rotational constants (GHz): 1.285, 0.926, 0.626

27
CN(C)[C@H]1CS[C@@H]2CCN[C@H]21 C8H16N2S
C 1.6182 -0.9541 -1.9016
N 0.5695 -0.0993 -1.3770
C -0.0255 0.6795 -2.4532
C -0.4908 -0.7705 -0.6142
C -0.1348 -2.1320 0.0115
S 0.6611 -1.8555 1.6549
C 0.3634 -0.0805 1.5479
C -0.0778 0.7825 2.7157
C -0.8843 1.9040 1.9747
N -1.0543 1.4931 0.5533
C -0.8297 0.0568 0.6158
H 1.2465 -1.7174 -2.6022
H 2.3296 -0.3285 -2.4386
H 2.1518 -1.4456 -1.0909
H -0.4525 0.0374 -3.2389
H 0.7324 1.3175 -2.9057
H -0.8225 1.3089 -2.0620
H -1.3677 -0.9253 -1.2563
H 0.5130 -2.7378 -0.6136
H -1.0575 -2.6847 0.1757
H 1.2162 0.3819 1.0483
H 0.7496 1.1819 3.2978
H -0.7280 0.2178 3.3836
H -0.3835 2.8690 2.0151
H -1.8668 2.0211 2.4285
H -0.2772 1.8799 0.0270
H -1.6983 -0.4000 1.1043